# Geometry and vibrations, computed (isolated molecules, Å, at the energy minimum)

## CC(=O)O[C@H]1COC1=O, C5H6O4

15
CC(=O)O[C@H]1COC1=O
O -0.488 -0.147 3.227
C 1.188 -1.645 -1.680
H -1.947 0.731 -0.237
C -0.729 0.398 2.204
O 0.328 -0.546 0.213
H 2.005 -2.078 -1.106
O 0.800 0.734 -1.566
H 0.359 -2.349 -1.656
C -1.362 1.297 0.482
H 1.502 -1.466 -2.702
C 0.770 -0.354 -1.055
C -0.035 0.652 0.866
H -1.335 2.354 0.243
H 0.804 1.340 0.921
O -1.860 1.077 1.844

Vibrational wavenumbers, cm⁻¹: 47, 63, 96, 128, 169, 251, 358, 427, 534, 610, 648, 688, 752, 887, 909, 950, 994, 1029, 1075, 1098, 1136, 1154, 1181, 1236, 1274, 1334, 1399, 1418, 1480, 1487, 1514, 1808, 1922, 3070, 3108, 3119, 3145, 3184, 3188
Zero-point energy: 69.9 kcal/mol
Entropy at 298.15 K (vibrations below 60 cm^-1 counted as 60): 393.1 J/(mol K)
Rotational constants (GHz): 3.719, 1.032, 0.874

## C[C@H]1COC1=O, C4H6O2

12
C[C@H]1COC1=O
H -1.879 1.248 -0.152
H 1.769 0.254 -0.411
C -0.589 -1.210 -0.501
O -0.409 -2.378 -0.604
C -0.180 -0.088 0.445
C -0.974 0.784 -0.532
C 1.311 0.145 0.571
H -0.656 -0.197 1.418
H 1.514 1.046 1.147
O -1.304 -0.393 -1.337
H 1.782 -0.698 1.073
H -0.385 1.486 -1.117

Vibrational wavenumbers, cm⁻¹: 137, 210, 219, 359, 508, 694, 740, 828, 897, 932, 968, 1074, 1128, 1138, 1161, 1196, 1251, 1330, 1378, 1421, 1504, 1508, 1527, 1905, 3046, 3090, 3099, 3126, 3134, 3159
Zero-point energy: 61.0 kcal/mol
Entropy at 298.15 K (vibrations below 60 cm^-1 counted as 60): 316.5 J/(mol K)
Rotational constants (GHz): 5.314, 3.978, 2.524

## COC(=O)[C@H]1COC1=O, C5H6O4

15
COC(=O)[C@H]1COC1=O
H 0.836 2.366 0.277
O 2.515 1.162 -0.144
H -2.896 -0.867 0.768
C 1.250 1.791 -0.544
H 0.397 0.123 -1.759
C 1.987 -0.087 -0.268
C 0.614 0.421 -0.737
H 1.390 2.385 -1.440
C -0.515 0.059 0.188
H -1.670 -1.726 1.719
O 2.500 -1.132 -0.056
C -2.079 -1.582 0.723
O -1.055 -1.108 -0.164
H -2.412 -2.523 0.303
O -0.863 0.719 1.132

Vibrational wavenumbers, cm⁻¹: 40, 98, 117, 150, 202, 239, 336, 411, 488, 594, 672, 756, 806, 870, 940, 971, 996, 1066, 1114, 1129, 1174, 1184, 1186, 1215, 1244, 1351, 1390, 1482, 1498, 1507, 1519, 1798, 1913, 3071, 3111, 3138, 3156, 3187, 3191
Zero-point energy: 70.5 kcal/mol
Entropy at 298.15 K (vibrations below 60 cm^-1 counted as 60): 385.6 J/(mol K)
Rotational constants (GHz): 3.242, 1.162, 0.960

## C[S@](=O)[C@H]1COC1=O, C4H6O3S

14
C[S@](=O)[C@H]1COC1=O
H 0.104 -0.597 -2.358
C -0.586 -1.110 -1.690
O 1.218 -1.793 1.074
C 0.870 -0.663 1.173
H 1.067 0.775 -0.529
H -0.714 1.543 1.838
S -1.229 0.084 -0.518
H -0.091 -1.912 -1.144
O -1.604 1.299 -1.271
C 0.285 1.254 1.526
C 0.376 0.437 0.240
H -1.435 -1.492 -2.250
H 0.986 2.077 1.613
O 0.752 0.096 2.297

Vibrational wavenumbers, cm⁻¹: 76, 121, 132, 231, 243, 277, 330, 382, 519, 593, 701, 744, 793, 928, 956, 960, 964, 1020, 1089, 1119, 1137, 1160, 1164, 1248, 1339, 1351, 1459, 1473, 1522, 1897, 3041, 3102, 3122, 3150, 3161, 3175
Zero-point energy: 63.9 kcal/mol
Entropy at 298.15 K (vibrations below 60 cm^-1 counted as 60): 374.5 J/(mol K)
Rotational constants (GHz): 3.094, 1.419, 1.046

## CS[C@H]1COC1=O, C4H6O2S

13
CS[C@H]1COC1=O
H -1.021 -1.715 0.850
O 1.945 -1.372 0.470
C -0.781 -0.744 -1.128
O 0.621 -1.075 -1.385
H 0.118 1.916 -0.327
H 1.381 1.349 0.801
C 0.361 1.715 0.714
H 0.261 2.637 1.280
C 0.900 -1.162 -0.046
S -0.798 0.548 1.451
H -1.011 0.253 -1.490
H -1.437 -1.488 -1.569
C -0.539 -0.860 0.381

Vibrational wavenumbers, cm⁻¹: 90, 115, 166, 201, 257, 370, 500, 607, 716, 741, 787, 924, 958, 979, 985, 1026, 1078, 1115, 1159, 1185, 1263, 1341, 1363, 1478, 1492, 1526, 1907, 3048, 3096, 3119, 3139, 3153, 3165
Zero-point energy: 61.5 kcal/mol
Entropy at 298.15 K (vibrations below 60 cm^-1 counted as 60): 355.8 J/(mol K)
Rotational constants (GHz): 3.476, 1.814, 1.568

## C[Si](C)(C)[C@H]1COC1=O, C6H12O2Si

21
C[Si](C)(C)[C@H]1COC1=O
C 0.512 -0.564 -2.085
H -2.446 -0.996 -0.701
H 1.932 0.610 0.665
C -1.875 -0.222 -0.185
C 0.863 0.812 0.604
Si -0.048 -0.573 -0.305
C 0.252 1.144 1.949
H -2.200 -0.206 0.856
C 0.485 2.263 0.276
H -2.139 0.736 -0.635
H -0.258 2.416 -0.503
H 0.108 -2.128 1.595
H 1.585 -0.742 -2.163
H 1.449 -2.380 0.478
H 0.294 0.391 -2.565
O -0.131 2.412 1.593
H -0.149 -3.013 0.087
H 1.313 2.957 0.164
H 0.003 -1.343 -2.654
O 0.068 0.600 2.990
C 0.380 -2.174 0.540

Vibrational wavenumbers, cm⁻¹: 43, 89, 97, 144, 162, 165, 173, 178, 214, 216, 252, 321, 496, 572, 649, 682, 687, 709, 714, 758, 777, 794, 866, 870, 876, 924, 961, 991, 1067, 1118, 1146, 1164, 1232, 1292, 1294, 1301, 1346, 1457, 1460, 1461, 1469, 1471, 1478, 1530, 1886, 3028, 3030, 3030, 3082, 3098, 3110, 3112, 3113, 3115, 3116, 3120, 3146
Zero-point energy: 106.7 kcal/mol
Entropy at 298.15 K (vibrations below 60 cm^-1 counted as 60): 444.7 J/(mol K)
Rotational constants (GHz): 2.004, 1.057, 0.901